**Tautomeric equilibria, calculated (isolated molecules, 298.15 K, ±1.4 kJ/mol)**

| tautomer A | tautomer B | ΔH (A to B) (kJ/mol) | ΔG (A to B) (kJ/mol) |
| --- | --- | --- | --- |
| C=C(O)CC(C)=O | CC(=O)C=C(C)O | -58.3 | -58.8 |
| C=C(O)CC(C)=O | C=C(O)C=C(C)O | 20.0 | 21.1 |
| C=C(O)CC(C)=O | acetylacetone, CC(=O)CC(C)=O | -42.9 | -45.4 |
| C=C(O)CC(C)=O | C=C(O)CC(=C)O | 52.1 | 53.6 |
| C=C(O)CC1CC1 | CC(O)=CC1CC1 | -11.9 | -12.0 |
| C=C(O)CC1CC1 | (2-oxopropyl)cyclopropane, CC(=O)CC1CC1 | -46.6 | -50.8 |
| C=C(O)CC1CCC1 | (2-oxopropyl)cyclobutane, CC(=O)CC1CCC1 | -48.5 | -51.4 |
| C=C(O)CC1CCC1 | CC(O)=CC1CCC1 | -3.4 | -4.2 |